Reaction enthalpies from bond strengths, calculated (isolated molecules, 298.15 K, bond dissociation enthalpies in kcal/mol, machine-learned potential, ±0.6 kcal/mol):

C=CC(OC(C)=O)OC(=O)CC(N)=O + Cl (hydrogen chloride) -> C=CC(Cl)OC(C)=O + NC(=O)CC(=O)O: ΔH 1.1 kcal/mol
  broken: C-O in C=CC(OC(C)=O)OC(=O)CC(N)=O 77.6, Cl-H in Cl (hydrogen chloride) 103.0
  formed: C-Cl in C=CC(Cl)OC(C)=O 67.9, O-H in NC(=O)CC(=O)O 111.6